Calculated enthalpies of isomers (isolated molecules, 298.15 K)

C14H13FN4O2 (±0.013 eV):

| isomer | ΔH relative to the lowest isomer listed (eV) |
| --- | --- |
| C=Cn1cc([C@H](/C=N\O)c2cccc(C(N)=O)c2)c(F)n1 | 0.000 |
| C=Cn1cc([C@H](/C=N/O)c2cccc(C(N)=O)c2)c(F)n1 | 0.020 |

C12H13F3O2 (±0.012 eV):

| isomer | ΔH relative to the lowest isomer listed (eV) |
| --- | --- |
| COC/C=C/[C@H](O)c1ccc(C(F)(F)F)cc1 | 0.000 |
| COC/C=C\[C@H](O)c1ccc(C(F)(F)F)cc1 | 0.017 |

C16H31N3O2 (±0.04 eV):

| isomer | ΔH relative to the lowest isomer listed (eV) |
| --- | --- |
| CCO[C@H](N[C@H]1CCCN1)[C@H]1C[C@](CC)(C(C)=O)CCN1 | 0.000 |
| CN[C@]12CN[C@H]([C@@H](O)C3CCCC3)C[C@@H]1C[C@@H](OC)CN2 | 0.085 |
| CN[C@H]1CN(C)CC[C@H](CO[C@@]23CCC[C@@H]2CCOC3)N1 | 1.019 |
| CC[C@]1(C(C)C)CC[C@H]2[C@@H]3[C@@H](N)[C@H](NO)N[C@@H]3O[C@@H]2CC1 | 1.118 |
| NNC1(C(=O)C[C@H]2CCCCC[C@@H](CNO)C2)CCCC1 | 2.180 |

C12H17N5O4S (±0.014 eV):

| isomer | ΔH relative to the lowest isomer listed (eV) |
| --- | --- |
| CC(=O)[C@H]1CCCN[C@]1(OCN1CC1)OC(=O)c1nnns1 | 0.000 |
| CC(=O)[C@H]1CCCN[C@@]1(OCN1CC1)OC(=O)c1nnns1 | 0.027 |

C11H11ClN2O2 (±0.011 eV):

| isomer | ΔH relative to the lowest isomer listed (eV) |
| --- | --- |
| CC(=O)N/C=N\C(=O)Cc1ccc(Cl)cc1 | 0.000 |
| CC(=O)N/C=N/C(=O)Cc1ccc(Cl)cc1 | 0.058 |

C7H10O2S2 (±0.02 eV):

| isomer | ΔH relative to the lowest isomer listed (eV) |
| --- | --- |
| CSCC(O)(O)c1cccs1 | 0.000 |
| CSC(O)(O)Cc1cccs1 | 0.078 |
| O[C@@H](Cc1cccs1)[C@H](O)S | 0.221 |
| CO[C@](O)(S)Cc1cccs1 | 0.474 |
| C=C[C@H](S)S/C=C\CC(=O)O | 0.783 |
| C=C[C@H](S/C=C\S)C(=O)OC | 1.187 |
| C=C[C@H](S/C=C/C=O)[S@@](C)=O | 2.256 |
| C#CCCC(=S)OC[S@](C)=O | 3.095 |

C10H9Br2N5O3S (±0.013 eV):

| isomer | ΔH relative to the lowest isomer listed (eV) |
| --- | --- |
| CC(=O)[C@H](c1nnc(Br)o1)N(/C=N\O)c1nsc(Br)c1C | 0.000 |
| CC(=O)[C@H](c1nnc(Br)o1)N(/C=N/O)c1nsc(Br)c1C | 0.008 |

C7H15N3O3S (±0.01 eV):

| isomer | ΔH relative to the lowest isomer listed (eV) |
| --- | --- |
| NC(=O)[C@H]1CC[C@@H](S(N)(=O)=O)C[C@H]1N | 0.000 |
| NC(=O)[C@H]1CC[C@H](S(N)(=O)=O)C[C@@H]1N | 0.002 |
| NC(=O)[C@H]1CC[C@H](S(N)(=O)=O)C[C@H]1N | 0.046 |
| NC(=O)[C@H]1CC[C@@H](S(N)(=O)=O)C[C@@H]1N | 0.118 |